# Bonds broken and formed (computed, isolated molecules, 298.15 K, bond dissociation enthalpies in kcal/mol, ±0.4 kcal/mol)

O=CC(O)C=CO + methane (C) → CC(C=O)C=CO + water (O): ΔH -5.2 kcal/mol
  broken: C-O in O=CC(O)C=CO 68.3, C-H in methane (C) 104.7
  formed: C-C in CC(C=O)C=CO 59.6, O-H in water (O) 118.6

O=CCC=CCCl + hydrogen ([H][H]) → C=CCC=O + chloromethane (CCl): ΔH -6.4 kcal/mol
  broken: C-C in O=CCC=CCCl 99.6, H-H in hydrogen ([H][H]) 104.1
  formed: C-H in C=CCC=O 111.0, C-H in chloromethane (CCl) 99.1

O=CCC=CF + hydrogen ([H][H]) → formaldehyde (C=O) + CC=CF: ΔH -2.8 kcal/mol
  broken: C-C in O=CCC=CF 68.7, H-H in hydrogen ([H][H]) 104.1
  formed: C-H in formaldehyde (C=O) 88.1, C-H in CC=CF 87.5